Calculated conformers (isolated molecules, atoms numbered as in the SMILES, hydrogens last, from a machine-learned potential, ±0.1 kcal/mol):

O=C(/C=C\CC1CC1)CCl:

| conformer | shape | energy above the lowest (kcal/mol) |
| --- | --- | --- |
| 1 | O1-C2-C3-C4 16°; C3-C4-C5-C6 -108°; C4-C5-C6-C7 154°; O1-C2-C9-Cl10 -130° | 0.00 |
| 2 | O1-C2-C3-C4 18°; C3-C4-C5-C6 -95°; C4-C5-C6-C7 -151°; O1-C2-C9-Cl10 -133° | 0.22 |
| 3 | O1-C2-C3-C4 15°; C3-C4-C5-C6 138°; C4-C5-C6-C7 80°; O1-C2-C9-Cl10 -130° | 0.23 |
| 4 | O1-C2-C3-C4 16°; C3-C4-C5-C6 126°; C4-C5-C6-C7 -153°; O1-C2-C9-Cl10 -131° | 0.34 |
| 5 | O1-C2-C3-C4 10°; C3-C4-C5-C6 -89°; C4-C5-C6-C7 -150°; O1-C2-C9-Cl10 123° | 0.39 |

CC(=O)N[C@H](CF)N=O:

| conformer | shape | energy above the lowest (kcal/mol) |
| --- | --- | --- |
| 1 | C1-C2-N4-C5 -180°; C2-N4-C5-C6 -79°; N4-C5-C6-F7 -59°; N4-C5-N8-O9 5° | 0.00 |
| 2 | C1-C2-N4-C5 -174°; C2-N4-C5-C6 -150°; N4-C5-C6-F7 -51°; N4-C5-N8-O9 177° | 1.16 |
| 3 | C1-C2-N4-C5 -173°; C2-N4-C5-C6 -82°; N4-C5-C6-F7 171°; N4-C5-N8-O9 0° | 1.68 |
| 4 | C1-C2-N4-C5 -173°; C2-N4-C5-C6 -160°; N4-C5-C6-F7 67°; N4-C5-N8-O9 0° | 1.79 |
| 5 | C1-C2-N4-C5 17°; C2-N4-C5-C6 -165°; N4-C5-C6-F7 -54°; N4-C5-N8-O9 -6° | 2.77 |

C#CC/N=C/CC(F)(F)F:

| conformer | shape | energy above the lowest (kcal/mol) |
| --- | --- | --- |
| 1 | C2-C3-N4-C5 -116°; N4-C5-C6-C7 126°; C5-C6-C7-F8 -61° | 0.00 |
| 2 | C2-C3-N4-C5 -119°; N4-C5-C6-C7 122°; C5-C6-C7-F8 179° | 0.01 |
| 3 | C2-C3-N4-C5 -119°; N4-C5-C6-C7 -128°; C5-C6-C7-F8 -59° | 0.22 |

C#CC/N=C\CC(F)(F)F:

| conformer | shape | energy above the lowest (kcal/mol) |
| --- | --- | --- |
| 1 | C2-C3-N4-C5 -65°; N4-C5-C6-C7 -157°; C5-C6-C7-F8 -60° | 0.00 |
| 2 | C2-C3-N4-C5 72°; N4-C5-C6-C7 117°; C5-C6-C7-F8 58° | 0.26 |
| 3 | C2-C3-N4-C5 180°; N4-C5-C6-C7 128°; C5-C6-C7-F8 57° | 2.00 |